# Vibrations (computed, isolated molecules, harmonic)

## CO/C(Cc1ccc([N+](=O)[O-])cc1)=N\CCl, C10H11ClN2O3

Harmonic vibrations (cm^-1): 20, 36, 44, 55, 60, 106, 112, 134, 198, 212, 254, 279, 306, 355, 361, 409, 417, 479, 484, 528, 606, 636, 658, 690, 723, 748, 752, 821, 826, 855, 869, 877, 944, 986, 999, 1006, 1035, 1086, 1124, 1128, 1134, 1179, 1180, 1203, 1215, 1221, 1258, 1302, 1314, 1329, 1344, 1369, 1388, 1451, 1476, 1488, 1509, 1514, 1515, 1536, 1587, 1650, 1655, 1714, 3046, 3068, 3089, 3121, 3128, 3169, 3172, 3183, 3190, 3236, 3237
Zero-point energy: 541 kJ/mol
Entropy at 298.15 K (vibrations below 60 cm^-1 counted as 60): 530.2 J/(mol K)
Rotational constants (GHz): 0.884, 0.229, 0.199

## CO/C(Cc1ccc([N+](=O)[O-])cc1)=N/CS, C10H12N2O3S

Harmonic vibrations (cm^-1): 9, 28, 49, 54, 68, 114, 120, 175, 201, 206, 222, 256, 280, 311, 343, 382, 401, 418, 476, 498, 529, 583, 637, 658, 689, 705, 730, 756, 812, 828, 848, 855, 870, 880, 941, 987, 1001, 1036, 1050, 1056, 1110, 1122, 1134, 1185, 1191, 1200, 1221, 1227, 1255, 1301, 1310, 1338, 1348, 1368, 1387, 1448, 1478, 1488, 1491, 1508, 1513, 1535, 1586, 1650, 1655, 1718, 2707, 3043, 3060, 3068, 3121, 3131, 3141, 3174, 3184, 3192, 3235, 3236
Zero-point energy: 563 kJ/mol
Entropy at 298.15 K (vibrations below 60 cm^-1 counted as 60): 535.2 J/(mol K)
Rotational constants (GHz): 0.823, 0.227, 0.193

## CO/C(Cc1ccc([N+](=O)[O-])cc1)=N\CS, C10H12N2O3S

Harmonic vibrations (cm^-1): 23, 38, 46, 58, 72, 110, 116, 138, 203, 215, 242, 275, 288, 311, 353, 366, 410, 418, 476, 483, 528, 609, 634, 655, 690, 715, 724, 752, 804, 823, 827, 856, 871, 879, 943, 987, 1009, 1035, 1041, 1069, 1123, 1131, 1134, 1173, 1180, 1202, 1216, 1221, 1262, 1297, 1304, 1322, 1343, 1364, 1386, 1450, 1476, 1486, 1492, 1514, 1516, 1535, 1585, 1648, 1655, 1724, 2713, 3043, 3070, 3070, 3122, 3124, 3137, 3163, 3180, 3186, 3234, 3235
Zero-point energy: 563 kJ/mol
Entropy at 298.15 K (vibrations below 60 cm^-1 counted as 60): 534.9 J/(mol K)
Rotational constants (GHz): 0.871, 0.232, 0.202

## CO/C(Cc1ccc([N+](=O)[O-])cc1)=N\C[N+](=O)[O-], C10H11N3O5

Harmonic vibrations (cm^-1): 22, 32, 40, 46, 57, 67, 98, 122, 128, 190, 204, 250, 279, 300, 333, 352, 402, 405, 418, 481, 515, 531, 575, 596, 638, 660, 691, 730, 751, 757, 825, 831, 857, 872, 878, 907, 952, 988, 1011, 1036, 1052, 1112, 1126, 1134, 1154, 1179, 1186, 1205, 1215, 1227, 1281, 1308, 1322, 1346, 1351, 1372, 1386, 1410, 1452, 1474, 1487, 1493, 1512, 1514, 1538, 1586, 1621, 1650, 1655, 1715, 3053, 3065, 3090, 3118, 3137, 3157, 3174, 3182, 3198, 3235, 3235
Zero-point energy: 571 kJ/mol
Entropy at 298.15 K (vibrations below 60 cm^-1 counted as 60): 557.5 J/(mol K)
Rotational constants (GHz): 0.846, 0.205, 0.181

## CO/C(Cc1ccccc1)=N\CC(C)(C)C, C14H21NO

Harmonic vibrations (cm^-1): 15, 29, 40, 59, 96, 98, 112, 196, 205, 212, 223, 248, 266, 272, 281, 332, 345, 348, 390, 407, 411, 453, 474, 524, 547, 613, 635, 706, 719, 745, 785, 834, 835, 864, 920, 921, 944, 951, 953, 960, 961, 992, 1008, 1018, 1047, 1051, 1070, 1081, 1103, 1128, 1171, 1174, 1180, 1200, 1211, 1218, 1224, 1256, 1293, 1303, 1313, 1325, 1348, 1375, 1382, 1396, 1399, 1425, 1470, 1477, 1483, 1485, 1489, 1493, 1496, 1509, 1511, 1513, 1517, 1527, 1532, 1632, 1652, 1731, 2993, 3020, 3021, 3026, 3035, 3040, 3064, 3090, 3094, 3096, 3101, 3116, 3116, 3119, 3120, 3157, 3166, 3175, 3187, 3195, 3208
Zero-point energy: 851 kJ/mol
Entropy at 298.15 K (vibrations below 60 cm^-1 counted as 60): 550.6 J/(mol K)
Rotational constants (GHz): 1.011, 0.254, 0.228

## CO/C(Cc1ccccc1)=N/CC(F)(F)F, C11H12F3NO

Harmonic vibrations (cm^-1): 18, 20, 31, 62, 74, 102, 174, 182, 196, 241, 276, 292, 312, 363, 403, 409, 442, 482, 527, 540, 553, 620, 641, 674, 704, 720, 758, 835, 860, 861, 890, 914, 952, 975, 989, 1008, 1019, 1049, 1055, 1103, 1120, 1171, 1174, 1185, 1187, 1199, 1204, 1221, 1232, 1288, 1308, 1332, 1333, 1358, 1378, 1440, 1468, 1477, 1488, 1490, 1491, 1508, 1534, 1633, 1654, 1736, 3030, 3056, 3062, 3086, 3108, 3142, 3170, 3172, 3176, 3189, 3198, 3210
Zero-point energy: 571 kJ/mol
Entropy at 298.15 K (vibrations below 60 cm^-1 counted as 60): 517.9 J/(mol K)
Rotational constants (GHz): 0.648, 0.347, 0.264